Enthalpies of isomers, calculated (isolated molecules, 298.15 K, ±1.2 kJ/mol):

**C6H11F3N2O5S3**

isomer	enthalpy above the lowest of these (kJ/mol)
CN1CS[C@H](S(N)(=O)=O)[C@@]1(OC(F)(F)F)S(C)(=O)=O	2
CN1CS[C@H](S(N)(=O)=O)[C@]1(OC(F)(F)F)S(C)(=O)=O	0

**C12H20ClN5O2S**

isomer	enthalpy above the lowest of these (kJ/mol)
CN(C)[C@H](OC#N)[C@H](NC(=O)NC1CC1)[C@]1(Cl)CSCN1	7
CN(C)[C@H](OC#N)[C@@H](NC(=O)NC1CC1)[C@]1(Cl)CSCN1	3
CN(C)[C@H](OC#N)[C@H](NC(=O)NC1CC1)[C@@]1(Cl)CSCN1	2
CN(C)[C@H](OC#N)[C@@H](NC(=O)NC1CC1)[C@@]1(Cl)CSCN1	0

**C9H10O3S**

isomer	enthalpy above the lowest of these (kJ/mol)
C[S@](=O)[C@H]1O[C@H]1Oc1ccccc1	10
C[S@](=O)[C@@H]1O[C@@H]1Oc1ccccc1	8
C[S@](=O)[C@@H]1O[C@H]1Oc1ccccc1	5
C[S@](=O)[C@H]1O[C@@H]1Oc1ccccc1	0